**Isomers, computed (gas phase, 298.15 K)**

C7H11NO3 (±0.9 kJ/mol):

isomer	enthalpy above the lowest of these (kJ/mol)
NC/C=C/[C@@H](C=O)CC(=O)O	0.0
NC/C=C\[C@@H](C=O)CC(=O)O	5.7

C6H10N2O2 (±0.8 kJ/mol):

isomer	enthalpy above the lowest of these (kJ/mol)
C=CC/C(=N/O)NC(C)=O	0.0
C=CC/C(=N\O)NC(C)=O	16.2

C3H7NO5Si (±1.9 kJ/mol):

isomer	enthalpy above the lowest of these (kJ/mol)
O=C(O)C[SiH2]OC[N+](=O)[O-]	0.0
COC(=O)CO[SiH2][N+](=O)[O-]	14.9
O=C(OC[SiH3])OC[N+](=O)[O-]	189.7